## Electron affinities of radicals (computed, gas phase, 298.15 K, machine-learned potential, ±2 kJ/mol)

radical                        anion                           electron affinity (kJ/mol)
[NH]S(=O)(=O)C(O)COC(=O)C1CC1  [NH-]S(=O)(=O)C(O)COC(=O)C1CC1  351
NS(=O)(=O)C([O])COC(=O)C1CC1   NS(=O)(=O)C([O-])COC(=O)C1CC1   352
NS(=O)(=O)C(O)COC(=O)[C]1CC1   NS(=O)(=O)C(O)COC(=O)[C-]1CC1   228